A relaxed molecule: calculated positions (Å); atoms in the order of the SMILES, hydrogens last

21
C7H10O3S
C 0.662 -0.711 -3.359
S 1.876 0.342 -2.546
C 0.764 1.350 -1.536
C 0.077 0.473 -0.513
O -1.055 0.073 -0.722
C 0.904 0.098 0.641
C 0.533 -0.334 1.867
O 1.505 -0.680 2.725
C -0.830 -0.446 2.518
C -2.103 0.015 1.891
O -0.816 -0.908 3.647
H 1.221 -1.360 -4.029
H 0.118 -1.317 -2.640
H -0.037 -0.111 -3.936
H 1.392 2.104 -1.064
H 0.013 1.825 -2.164
H 1.973 0.169 0.486
H 1.042 -0.949 3.538
H -2.856 0.062 2.672
H -1.980 0.983 1.412
H -2.404 -0.679 1.111

Bonds of each atom but hydrogen, with their lengths:
C1: S2 1.801, H12 1.087, H13 1.086, H14 1.087
S2: C1 1.801, C3 1.809
C3: S2 1.809, C4 1.512, H15 1.089, H16 1.088
C4: C3 1.512, O5 1.219, C6 1.468
O5: C4 1.219
C6: C4 1.468, C7 1.352, H17 1.083
C7: C6 1.352, O8 1.342, C9 1.515
O8: C7 1.342, H18 0.973
C9: C7 1.515, C10 1.492, O11 1.220
C10: C9 1.492, H19 1.086, H20 1.087, H21 1.087
O11: C9 1.220

Double bonds: C4=O5, C6=C7, C9=O11

C6=C7 E: C4 and O8 on opposite sides

SMILES: CSCC(=O)/C=C(/O)C(C)=O